Electron affinities of radicals, calculated (gas phase, 298.15 K, ±0.5 kcal/mol)

radical	anion	electron affinity (kcal/mol)
CCCC(C)CC[O]	CCCC(C)CC[O-]	44.5